## Bonds broken and formed (calculated, isolated molecules, 298.15 K, bond dissociation enthalpies in kJ/mol, machine-learned potential, ±2 kJ/mol)

CC(CN)CCCc1ccccc1 + N (ammonia) → CC(CN)CCCN + c1ccccc1 (benzene): ΔH 51.8 kJ/mol
  broken: C-C in CC(CN)CCCc1ccccc1 431.4, N-H in N (ammonia) 448.6
  formed: C-N in CC(CN)CCCN 357.2, C-H in c1ccccc1 (benzene) 471.0